Heats of reaction (calculated, gas phase, 298.15 K, ±0.7 kcal/mol):

reaction: type, reaction enthalpy (kcal/mol), ΔG (kcal/mol)
O=[N+]([O-])c1cnccc1C=S + water (O) ⇌ S=Cc1ccncc1 + nitric acid (O[N+](=O)[O-]): reverse of the nitration of the aromatic ring with nitric acid, 23.2, 21.7